**Calculated geometry (isolated molecules, Å, at the energy minimum)**

19
C4H10N2O2S
C 0.0896 -0.7934 0.4049
H 0.0686 -1.7886 -2.8400
H -0.2716 1.1463 -0.0800
O 0.0520 0.2793 -2.6780
N 0.2967 0.3474 -0.3117
H 0.9494 1.5375 2.4563
H -0.2233 2.3720 3.4972
H -1.2201 -0.9072 -3.7010
C -0.6350 -0.9554 -2.7880
H -0.7931 -1.4922 2.0709
C 0.0831 1.4052 3.0997
C 0.9438 0.3121 -1.5970
H 0.3177 0.7350 3.9223
H -1.3033 -1.1183 -1.9407
O 0.5659 -1.8783 0.1313
S -1.3184 0.7851 2.1513
H 1.5984 -0.5603 -1.5981
N -0.7225 -0.6487 1.5256
H 1.5222 1.2226 -1.7248

Structure: COCNC(=O)NSC

27
C6H16N2O2Si
N 0.1816 0.1756 0.0393
H 1.2285 -2.0668 -2.9920
H 1.4805 -2.5248 0.6194
H -0.3565 1.8546 2.1503
H 2.0451 1.3419 -2.2625
O -1.6302 0.3508 2.3960
C -1.3810 1.6280 1.8573
Si 1.3574 -0.6385 -0.9850
H 2.7086 -1.3089 0.9847
C -2.9774 -0.0569 2.2360
C -0.6529 1.1338 -0.4648
H -0.1851 -2.3018 -1.9620
C 0.5032 -1.5540 -2.3578
H -2.1116 2.4142 0.0363
C 2.5659 0.5985 -1.6603
H 2.9402 -2.4254 -0.3580
N -1.5460 1.6855 0.4327
H -3.6529 0.6523 2.7226
C 2.1968 -1.8315 0.1756
H -3.2433 -0.1379 1.1818
H -2.0579 2.3663 2.2942
H -0.0636 -0.8578 -2.9745
H -3.0716 -1.0273 2.7123
H -0.0484 -0.1690 0.9601
O -0.6317 1.4816 -1.6357
H 3.0938 1.1131 -0.8568
H 3.3084 0.1043 -2.2892

Structure: COCNC(=O)N[Si](C)(C)C

25
C9H11FN2O2
C -0.4525 0.8355 0.9244
C 1.9764 -1.3134 -1.6356
H -0.5098 -1.8186 -3.6897
C -1.1451 1.8284 0.2277
C -1.8896 2.7664 2.2850
N 0.2700 -0.0921 0.1547
N 1.5246 -1.9270 -0.4167
H -0.1617 -2.7535 -2.2171
H 0.1823 -0.0024 -0.8467
F -2.5891 3.7041 2.9502
H 0.9812 -2.7799 -3.5816
H -2.4066 3.5706 0.3723
H -1.1143 1.8430 -0.8541
H 2.0093 -2.7397 -0.0805
C -0.4886 0.8226 2.3192
O 0.9208 -1.0055 -2.5174
H 0.0360 0.0543 2.8606
H 2.4659 -0.3583 -1.4480
C 0.8871 -1.2317 0.5992
C -1.8689 2.8000 0.9034
C -1.2131 1.7972 2.9982
C 0.2737 -2.1625 -3.0226
O 0.8840 -1.6384 1.7447
H 2.6816 -2.0013 -2.1066
H -1.2537 1.8019 4.0772

Structure: COCNC(=O)Nc1ccc(F)cc1